Calculated positions (Å), relaxed molecules. Atoms in no particular order

Positions:
F1 -2.384 -0.704 0.837
C2 1.617 0.443 0.890
F3 -2.400 -2.497 -0.412
H4 -2.656 -0.659 -1.131
H5 3.016 0.655 2.464
C6 2.061 1.074 2.169
N7 -0.291 1.199 -1.575
H8 1.314 0.903 2.941
H9 -0.322 -1.512 -1.568
O10 0.387 0.919 0.527
O11 -0.936 0.582 -2.655
H12 2.150 2.148 2.027
H13 -0.949 1.283 -3.309
O14 2.215 -0.364 0.236
C15 -0.141 0.372 -0.623
C16 -0.568 -1.060 -0.609
C17 -2.058 -1.184 -0.392
H18 -0.056 -1.601 0.182

SMILES: CC(=O)O/C(CC(F)F)=N/O

Positions:
C1 -2.725 1.989 2.156
H2 -3.611 2.570 2.366
H3 -0.060 -1.570 -0.250
C4 0.818 -0.307 1.317
H5 1.509 -1.397 -5.548
C6 -1.304 0.102 2.624
H7 0.869 -1.132 2.040
C8 1.649 -0.619 -1.026
H9 -0.040 1.936 0.080
H10 2.332 -2.847 -4.978
H11 1.917 0.999 2.234
H12 -2.067 3.273 0.564
O13 1.984 0.496 1.420
C14 0.765 -0.895 -0.059
C15 -0.434 0.492 1.612
C16 1.532 -1.633 -3.454
H17 2.467 0.055 -0.815
C18 -2.450 0.846 2.896
C19 1.483 -2.189 -4.802
C20 -1.854 2.385 1.143
C21 1.570 -1.178 -2.335
C22 -0.717 1.639 0.870
H23 0.571 -2.765 -4.949
H24 -3.121 0.535 3.684
H25 -1.085 -0.785 3.205

SMILES: CC#C/C=C/[C@@H](O)c1ccccc1

Positions:
O1 0.722 -0.849 -1.931
H2 0.300 -0.048 2.179
H3 -1.910 0.996 1.619
H4 -1.234 -0.541 -2.195
C5 -0.789 0.943 -0.188
C6 -0.600 -1.026 -1.451
H7 0.154 1.316 -0.595
H8 1.489 -1.553 -0.165
C9 1.648 -1.599 -1.242
H10 -1.602 1.296 -0.831
H11 -1.100 2.502 1.215
C12 0.185 1.034 2.136
H13 1.118 1.459 1.763
H14 0.032 1.400 3.150
O15 -0.786 -0.482 -0.189
C16 -0.979 1.416 1.234
F17 1.552 -2.930 -1.604
H18 2.634 -1.248 -1.529
H19 -0.832 -2.086 -1.372

SMILES: CCCOCOCF